## Isomers (computed, isolated molecules, 298.15 K)

### C7H14ClNS (±0.8 kJ/mol)

isomer,relative enthalpy (kJ/mol)
CN(C)[C@H]1CC[C@H](Cl)SC1,8
CN(C)[C@H]1CC[C@@H](Cl)SC1,0

### C6H9FO2 (±1.7 kJ/mol)

isomer,relative enthalpy (kJ/mol)
CO[C@H]1[C@H]2CCO[C@@]12F,192
C=C[C@H](CF)O/C=C\O,175
COC/C=C/C(=O)CF,137
C=CC[C@H](F)C(=O)OC,54
COC(=O)/C=C/CCF,39
CC(=O)C/C=C\[C@H](O)F,36
O=C[C@H]1CCC[C@H](F)O1,21
C=C(C)CC(=O)OCF,21
CC(=O)CC(=O)CCF,14
CCC(=O)/C=C(\O)CF,9
O=C(O)C[C@H]1CC[C@@H]1F,1
C=C(C)C[C@H](F)C(=O)O,0

### C13H24F3N3O2 (±1.3 kJ/mol)

isomer,relative enthalpy (kJ/mol)
CN(C)[C@H]1C[C@]2(C(F)(F)F)OCCC[C@@]2(NN)[C@H]1CCO,45
CN(C)[C@H]1C[C@@]2(C(F)(F)F)OCCC[C@]2(NN)[C@H]1CCO,23
CN(C)[C@H]1C[C@]2(C(F)(F)F)OCCC[C@@]2(NN)[C@@H]1CCO,14
CN(C)[C@H]1C[C@@]2(C(F)(F)F)OCCC[C@]2(NN)[C@@H]1CCO,0